Heats of reaction (computed, isolated molecules, 298.15 K, ±3 kJ/mol)

reaction	type	reaction enthalpy (kJ/mol)	Gibbs energy of reaction (kJ/mol)	log10 K
CC(C)c1ccc(C#N)cc1 + chlorine, ClCl -> CC(C)(Cl)c1ccc(C#N)cc1 + hydrogen chloride, Cl	chlorination of a saturated carbon	-127	-122	21.4
CC(C)c1ccc(C#N)cc1 + chlorine, ClCl -> CC(CCl)c1ccc(C#N)cc1 + hydrogen chloride, Cl	chlorination of a saturated carbon	-117	-115	20.2
CC(C)c1ccc(C#N)cc1 + nitric acid, O[N+](=O)[O-] -> CC(C)c1ccc(C#N)c([N+](=O)[O-])c1 + water, O	nitration of the aromatic ring with nitric acid	-101	-94	16.5
CC(C)c1ccc(C#N)cc1 + chlorine, ClCl -> CC(C)c1ccc(C#N)c(Cl)c1 + hydrogen chloride, Cl	chlorination of the aromatic ring	-115	-113	19.8
CC(C)c1ccc(C#N)cc1 + chlorine, ClCl -> CC(C)c1ccc(C#N)cc1Cl + hydrogen chloride, Cl	chlorination of the aromatic ring	-116	-113	19.9
CC(C)c1ccc(C#N)cc1 + methane, C -> hydrogen cyanide, C#N + Cc1ccc(C(C)C)cc1	exchange of groups with methane	41	36	-6.3
CC(C)c1ccc(C#N)cc1 + nitric acid, O[N+](=O)[O-] -> CC(C)c1ccc(C#N)cc1[N+](=O)[O-] + water, O	nitration of the aromatic ring with nitric acid	-105	-98	17.2
CC(C)c1ccc(C#N)cc1 + water, O -> CC(C)c1ccc(C(N)=O)cc1	addition of water to the C≡N bond	-72	-24	4.2